Binding of pairs of molecules (computed, gas phase, best geometry found, against the relaxed molecules far apart, ±0.1 kcal/mol)

| pair | energy gained on contact (kcal/mol) | closest contact |
| --- | --- | --- |
| CO[C@@H]1CO1 with C=O | 4.0 | H···O 2.47 Å |
| C=C(N)[C@@H]1CO1 with CC#N | 3.4 | H···N 2.61 Å |
| N#Cc1ccccc1 with BrBr | 4.0 | N···Br 2.97 Å |

15
CO[C@@H]1CO1 and C=O, energy gained on contact 4.0 kcal/mol
C 1.3635 -0.5861 1.3018
O 1.4013 -0.7824 -0.1098
C 0.1761 -1.0758 -0.6276
C -0.0648 -0.7680 -2.0236
O -0.6691 0.0180 -0.9730
H 0.9248 -1.4562 1.7954
H 2.3926 -0.4709 1.6242
H 0.7904 0.3032 1.5581
H -0.3498 -1.8847 -0.1284
H -0.7571 -1.3613 -2.6055
H 0.7204 -0.2589 -2.5654
C -1.4857 2.0839 0.6765
O -1.1494 1.8049 1.8013
H -2.4640 1.7861 0.2757
H -0.8293 2.6483 0.0003

19
C=C(N)[C@@H]1CO1 and CC#N, energy gained on contact 3.4 kcal/mol
C -1.1524 1.0938 -0.0843
C -0.1744 0.3647 -0.6441
N 0.0153 -0.9880 -0.4637
C 0.8280 1.0184 -1.5285
C 1.0660 0.5313 -2.8896
O 1.9992 0.2579 -1.8401
H -1.1929 2.1574 -0.2602
H -1.9308 0.6385 0.5100
H -0.7771 -1.5489 -0.2064
H 0.7106 -1.4223 -1.0435
H 1.0128 2.0655 -1.3254
H 0.5094 -0.3280 -3.2416
H 1.4181 1.2201 -3.6458
C -0.0099 -0.5708 2.9494
C -1.1234 -1.3776 2.4678
N -2.0012 -2.0049 2.0528
H 0.7911 -1.2179 3.2961
H 0.3507 0.0466 2.1299
H -0.3392 0.0642 3.7672

15
N#Cc1ccccc1 and BrBr, energy gained on contact 4.0 kcal/mol
N 2.3723 2.0143 -0.4623
C 1.4578 1.3047 -0.5153
C 0.3307 0.4187 -0.5408
C -0.1561 -0.0593 -1.7584
C -1.2421 -0.9233 -1.7643
C -1.8359 -1.3069 -0.5661
C -1.3471 -0.8271 0.6450
C -0.2621 0.0377 0.6648
H 0.3155 0.2454 -2.6809
H -1.6234 -1.2979 -2.7028
H -2.6801 -1.9810 -0.5760
H -1.8094 -1.1270 1.5738
H 0.1326 0.4158 1.5969
Br 3.0156 1.7254 2.4246
Br 3.3316 1.3607 4.6618